## Conformers, computed (gas phase, atoms numbered as in the SMILES, hydrogens last, from a machine-learned potential, ±0.4 kJ/mol)

### Cc1ccc(CC[C@@H](Br)C(=O)O)cc1

conformer	shape	ΔE (kJ/mol)
1	C4-C5-C6-C7 74°; C5-C6-C7-C8 58°; C6-C7-C8-Br9 65°; C7-C8-C10-O11 -20°; C8-C10-O12-H25 178°	0.00
2	C4-C5-C6-C7 107°; C5-C6-C7-C8 -57°; C6-C7-C8-Br9 176°; C7-C8-C10-O11 -22°; C8-C10-O12-H25 178°	1.05
3	C4-C5-C6-C7 -78°; C5-C6-C7-C8 -64°; C6-C7-C8-Br9 177°; C7-C8-C10-O11 128°; C8-C10-O12-H25 -179°	2.62
4	C4-C5-C6-C7 75°; C5-C6-C7-C8 58°; C6-C7-C8-Br9 66°; C7-C8-C10-O11 132°; C8-C10-O12-H25 -179°	2.66
5	C4-C5-C6-C7 93°; C5-C6-C7-C8 -180°; C6-C7-C8-Br9 175°; C7-C8-C10-O11 -26°; C8-C10-O12-H25 178°	3.86

### Cc1ccc(CC[C@@H](Br)C(C)(C)C)cc1

conformer	shape	ΔE (kJ/mol)
1	C4-C5-C6-C7 -101°; C5-C6-C7-C8 59°; C6-C7-C8-Br9 66°; C7-C8-C10-C11 -57°	0.00
2	C4-C5-C6-C7 72°; C5-C6-C7-C8 59°; C6-C7-C8-Br9 68°; C7-C8-C10-C11 66°	0.27
3	C4-C5-C6-C7 88°; C5-C6-C7-C8 178°; C6-C7-C8-Br9 68°; C7-C8-C10-C11 63°	5.00
4	C4-C5-C6-C7 -152°; C5-C6-C7-C8 169°; C6-C7-C8-Br9 64°; C7-C8-C10-C11 -60°	10.45
5	C4-C5-C6-C7 95°; C5-C6-C7-C8 169°; C6-C7-C8-Br9 -68°; C7-C8-C10-C11 -75°	13.57

### Cc1ccc(CC[C@@H](Br)C(F)(F)F)cc1

conformer	shape	ΔE (kJ/mol)
1	C4-C5-C6-C7 73°; C5-C6-C7-C8 57°; C6-C7-C8-Br9 66°; C7-C8-C10-F11 -58°	0.00
2	C4-C5-C6-C7 88°; C5-C6-C7-C8 178°; C6-C7-C8-Br9 67°; C7-C8-C10-F11 180°	5.66
3	C4-C5-C6-C7 82°; C5-C6-C7-C8 -178°; C6-C7-C8-Br9 67°; C7-C8-C10-F11 61°	5.82
4	C4-C5-C6-C7 112°; C5-C6-C7-C8 -58°; C6-C7-C8-Br9 167°; C7-C8-C10-F11 67°	8.06
5	C4-C5-C6-C7 86°; C5-C6-C7-C8 172°; C6-C7-C8-Br9 -65°; C7-C8-C10-F11 51°	9.39

### Cc1ccc(CC[C@@H](Br)C2CC2)cc1

conformer	shape	ΔE (kJ/mol)
1	C4-C5-C6-C7 89°; C5-C6-C7-C8 178°; C6-C7-C8-Br9 65°; C7-C8-C10-C11 157°	0.00
2	C4-C5-C6-C7 -101°; C5-C6-C7-C8 58°; C6-C7-C8-Br9 64°; C7-C8-C10-C11 -155°	1.23
3	C4-C5-C6-C7 92°; C5-C6-C7-C8 179°; C6-C7-C8-Br9 -67°; C7-C8-C10-C11 152°	1.93
4	C4-C5-C6-C7 115°; C5-C6-C7-C8 -62°; C6-C7-C8-Br9 -55°; C7-C8-C10-C11 151°	2.85
5	C4-C5-C6-C7 -104°; C5-C6-C7-C8 59°; C6-C7-C8-Br9 67°; C7-C8-C10-C11 -29°	3.47

### Cc1ccc(CC[C@@H](Br)[C@@H]2CO2)cc1

conformer	shape	ΔE (kJ/mol)
1	C4-C5-C6-C7 72°; C5-C6-C7-C8 58°; C6-C7-C8-Br9 65°; C7-C8-C10-C11 144°	0.00
2	C4-C5-C6-C7 93°; C5-C6-C7-C8 -179°; C6-C7-C8-Br9 67°; C7-C8-C10-C11 147°	4.37
3	C4-C5-C6-C7 87°; C5-C6-C7-C8 -178°; C6-C7-C8-Br9 177°; C7-C8-C10-C11 153°	6.27
4	C4-C5-C6-C7 117°; C5-C6-C7-C8 -61°; C6-C7-C8-Br9 -54°; C7-C8-C10-C11 138°	6.98